Calculated vibrations of CC/C=C\c1cccc(NC(C)=O)c1, C12H15NO (isolated molecules, harmonic)

Harmonic vibrations (cm^-1): 22, 33, 45, 66, 80, 120, 136, 202, 209, 252, 283, 312, 342, 377, 434, 473, 499, 525, 541, 595, 624, 672, 680, 712, 751, 766, 807, 816, 884, 899, 939, 965, 974, 983, 998, 1014, 1030, 1040, 1057, 1094, 1117, 1130, 1182, 1189, 1261, 1262, 1285, 1302, 1315, 1344, 1349, 1403, 1417, 1445, 1470, 1481, 1497, 1498, 1503, 1509, 1516, 1574, 1636, 1655, 1694, 1758, 3035, 3038, 3052, 3095, 3116, 3124, 3126, 3134, 3156, 3167, 3168, 3183, 3202, 3274, 3639
Zero-point energy: 643.3 kJ/mol
Entropy at 298.15 K (vibrations below 60 cm^-1 counted as 60): 502.3 J/(mol K)
Rotational constants (GHz): 0.795, 0.557, 0.338